## Vibrations (calculated, gas phase, harmonic)

### C[C@H](N)C1(S(=O)(=O)c2[nH]nnc2C(=O)C/C=C/P(C)C)CC1, C13H21N4O3PS

Harmonic vibrations (cm^-1): 8, 13, 20, 28, 59, 65, 74, 85, 100, 117, 147, 172, 188, 197, 199, 211, 237, 243, 252, 260, 270, 283, 292, 294, 303, 333, 338, 343, 352, 361, 408, 442, 468, 511, 533, 572, 606, 637, 671, 678, 688, 691, 723, 749, 770, 774, 776, 814, 828, 848, 894, 899, 922, 927, 949, 962, 969, 973, 984, 1002, 1012, 1026, 1028, 1067, 1074, 1091, 1095, 1108, 1145, 1167, 1170, 1199, 1215, 1232, 1237, 1277, 1280, 1299, 1314, 1317, 1322, 1325, 1332, 1338, 1371, 1388, 1398, 1422, 1466, 1467, 1467, 1473, 1476, 1478, 1482, 1499, 1508, 1513, 1572, 1663, 1670, 1754, 3024, 3025, 3027, 3039, 3073, 3100, 3113, 3113, 3118, 3127, 3129, 3136, 3144, 3146, 3153, 3177, 3238, 3276, 3492, 3578, 3613
Zero-point energy: 904 kJ/mol
Entropy at 298.15 K (vibrations below 60 cm^-1 counted as 60): 686.8 J/(mol K)
Rotational constants (GHz): 0.506, 0.124, 0.120

### C[C@H]1[C@H](CO)[C@H]1[C@@H](C)N, C7H15NO

Harmonic vibrations (cm^-1): 56, 91, 117, 159, 188, 215, 234, 264, 286, 346, 372, 384, 425, 483, 508, 557, 800, 834, 874, 888, 934, 956, 1005, 1017, 1043, 1050, 1060, 1102, 1122, 1143, 1152, 1177, 1206, 1238, 1246, 1272, 1307, 1339, 1372, 1380, 1411, 1421, 1428, 1436, 1493, 1499, 1503, 1505, 1516, 1525, 1652, 2990, 3002, 3034, 3038, 3097, 3105, 3109, 3118, 3120, 3124, 3134, 3147, 3486, 3573, 3807
Zero-point energy: 571 kJ/mol
Entropy at 298.15 K (vibrations below 60 cm^-1 counted as 60): 422.7 J/(mol K)
Rotational constants (GHz): 1.863, 1.243, 0.828

### C[C@H]1[C@H](CO)[C@@H]1[C@@H](C)N, C7H15NO

Harmonic vibrations (cm^-1): 58, 144, 158, 170, 207, 226, 263, 281, 295, 332, 372, 403, 443, 559, 648, 673, 770, 805, 870, 904, 932, 946, 982, 1012, 1036, 1064, 1084, 1113, 1119, 1133, 1146, 1177, 1186, 1233, 1267, 1268, 1345, 1354, 1383, 1408, 1416, 1420, 1428, 1462, 1495, 1497, 1499, 1506, 1508, 1515, 1656, 3021, 3025, 3029, 3034, 3088, 3100, 3103, 3103, 3109, 3122, 3128, 3147, 3484, 3565, 3684
Zero-point energy: 574 kJ/mol
Entropy at 298.15 K (vibrations below 60 cm^-1 counted as 60): 410.0 J/(mol K)
Rotational constants (GHz): 1.665, 1.529, 0.906

### C[C@H]1[C@@H](CO)[C@H]1[C@@H](C)N, C7H15NO

Harmonic vibrations (cm^-1): 81, 129, 161, 169, 193, 236, 253, 264, 297, 346, 389, 433, 489, 572, 576, 737, 774, 804, 861, 902, 930, 951, 974, 999, 1023, 1075, 1083, 1096, 1120, 1140, 1157, 1178, 1188, 1230, 1270, 1277, 1338, 1361, 1386, 1409, 1412, 1427, 1432, 1477, 1497, 1499, 1502, 1506, 1516, 1525, 1653, 3019, 3026, 3040, 3070, 3083, 3102, 3104, 3111, 3119, 3130, 3150, 3163, 3477, 3563, 3602
Zero-point energy: 575 kJ/mol
Entropy at 298.15 K (vibrations below 60 cm^-1 counted as 60): 407.3 J/(mol K)
Rotational constants (GHz): 1.757, 1.527, 0.965

### C[C@H](N)[C@H]1C[C@H]2NCCCC[C@]2(C#N)CCC1(O)O, C14H25N3O2

Harmonic vibrations (cm^-1): 51, 68, 99, 112, 119, 134, 164, 178, 198, 225, 233, 247, 252, 278, 278, 307, 328, 334, 336, 347, 367, 395, 406, 432, 445, 468, 496, 521, 556, 580, 594, 611, 633, 648, 653, 703, 756, 772, 803, 814, 836, 871, 900, 921, 933, 951, 957, 970, 995, 1010, 1016, 1035, 1059, 1069, 1092, 1100, 1107, 1126, 1130, 1132, 1144, 1157, 1175, 1189, 1201, 1210, 1245, 1255, 1259, 1272, 1279, 1284, 1311, 1322, 1350, 1355, 1360, 1371, 1373, 1379, 1386, 1392, 1397, 1402, 1407, 1410, 1418, 1431, 1480, 1483, 1492, 1494, 1496, 1498, 1501, 1508, 1509, 1517, 1527, 1644, 2274, 3017, 3019, 3021, 3022, 3028, 3031, 3036, 3042, 3044, 3046, 3050, 3065, 3075, 3078, 3087, 3091, 3094, 3105, 3115, 3151, 3490, 3551, 3581, 3600, 3809
Zero-point energy: 1032 kJ/mol
Entropy at 298.15 K (vibrations below 60 cm^-1 counted as 60): 564.1 J/(mol K)
Rotational constants (GHz): 0.656, 0.257, 0.227